Bonds broken and formed (computed, gas phase, 298.15 K, bond dissociation enthalpies in kJ/mol, ±2 kJ/mol)

C#Cc1ccccc1C(N)=O + hydrogen fluoride, F -> NC(=O)c1ccccc1F + acetylene, C#C; broken C-C in C#Cc1ccccc1C(N)=O 573.4, F-H in hydrogen fluoride, F 570.3; formed C-F in NC(=O)c1ccccc1F 522.2, C-H in acetylene, C#C 557.2; ΔH 1143.7 - 1079.4 = 64.3 kJ/mol

C#Cc1ccccc1CC + ammonia, N -> CCc1ccccc1N + acetylene, C#C; broken C-C in C#Cc1ccccc1CC 587.3, N-H in ammonia, N 448.6; formed C-N in CCc1ccccc1N 433.9, C-H in acetylene, C#C 557.2; ΔH 1035.9 - 991.1 = 44.8 kJ/mol

C#Cc1ccccc1N(C)C + chloromethane, CCl -> methane, C + C#Cc1ccc(Cl)cc1N(C)C; broken H-C in C#Cc1ccccc1N(C)C 469.7, C-Cl in chloromethane, CCl 349.7; formed H-C in methane, C 438.0, C-Cl in C#Cc1ccc(Cl)cc1N(C)C 405.0; ΔH 819.4 - 843.0 = -23.6 kJ/mol